# Computed electron affinities of radicals (gas phase, 298.15 K, from a machine-learned potential, ±2 kJ/mol)

radical: anion, electron affinity (kJ/mol)
COC(=O)[CH]Nc1cccc(OC)c1: COC(=O)[CH-]Nc1cccc(OC)c1, 129
COC(=O)C[N]c1cccc(OC)c1: COC(=O)C[N-]c1cccc(OC)c1, 183